Reaction thermochemistry (calculated, gas phase, 298.15 K, machine-learned potential, ±3 kJ/mol)

reaction                                                                                                   heat of reaction (kJ/mol)
C=Cc1cc2cccc(OC)c2[nH]1 → C#Cc1cc2cccc(OC)c2[nH]1 + hydrogen ([H][H])                                      178.5
C#Cc1[nH]c2c(OC)cccc2c1[N+](=O)[O-] + water (O) → C#Cc1cc2cccc(OC)c2[nH]1 + nitric acid (O[N+](=O)[O-])    119.1
C#Cc1cc2c(Cl)ccc(S)c2[nH]1 + hydrogen chloride (Cl) → C#Cc1cc2cccc(S)c2[nH]1 + chlorine (ClCl)             124.6
acetylene (C#C) + Cc1cc2cccc(S)c2[nH]1 → C#Cc1cc2cccc(S)c2[nH]1 + methane (C)                              -28.3
C=Cc1cc2cccc(SC)c2[nH]1 → C#Cc1cc2cccc(SC)c2[nH]1 + hydrogen ([H][H])                                      179.6
C#Cc1cc2cc([N+](=O)[O-])cc(SC)c2[nH]1 + water (O) → C#Cc1cc2cccc(SC)c2[nH]1 + nitric acid (O[N+](=O)[O-])  132.3